Calculated bond lengths and angles (gas phase, atoms numbered as in the SMILES, hydrogens last)

NC[C@@H]1[C@H]2SCC[C@H]2CSc2nc(CO)nnc2[C@@H]1C(F)F:

bond: length (Å)
- N1-C2: 1.460
- C2-C3: 1.537
- C3-C4: 1.542
- C4-S5: 1.834
- S5-C6: 1.825
- C6-C7: 1.520
- C7-C8: 1.527
- C8-C9: 1.521
- C9-S10: 1.813
- S10-C11: 1.754
- C11:N12: 1.321
- N12:C13: 1.339
- C13-C14: 1.501
- C14-O15: 1.402
- C13:N16: 1.322
- N16:N17: 1.335
- N17:C18: 1.320
- C18-C19: 1.504
- C19-C20: 1.519
- C20-F21: 1.359
- C20-F22: 1.361
- C19-C3: 1.556
- C8-C4: 1.539
- C18:C11: 1.420

angle: value (degrees)
- N1-C2-C3: 112.3
- C2-C3-C4: 110.7
- C2-C3-C19: 112.6
- C4-C3-C19: 111.8
- C3-C4-S5: 111.8
- C3-C4-C8: 117.5
- S5-C4-C8: 102.8
- C4-S5-C6: 95.4
- S5-C6-C7: 106.0
- C6-C7-C8: 105.9
- C7-C8-C9: 110.9
- C7-C8-C4: 106.4
- C9-C8-C4: 118.5
- C8-C9-S10: 116.4

NC[C@@H]1C[C@@](Br)(C[C@@H](S)Cc2nnsn2)CN1:

bond: length (Å)
- N1-C2: 1.460
- C2-C3: 1.520
- C3-C4: 1.558
- C4-C5: 1.532
- C5-Br6: 1.987
- C5-C7: 1.518
- C7-C8: 1.537
- C8-S9: 1.822
- C8-C10: 1.535
- C10-C11: 1.491
- C11:N12: 1.372
- N12:N13: 1.293
- N13:S14: 1.653
- S14:N15: 1.616
- C5-C16: 1.535
- C16-N17: 1.450
- N17-C3: 1.466
- N15:C11: 1.320

angle: value (degrees)
- N1-C2-C3: 110.8
- C2-C3-C4: 114.6
- C2-C3-N17: 111.1
- C4-C3-N17: 107.2
- C3-C4-C5: 105.1
- C4-C5-Br6: 108.8
- C4-C5-C7: 116.9
- C4-C5-C16: 102.5
- Br6-C5-C7: 107.6
- Br6-C5-C16: 106.9
- C7-C5-C16: 113.7
- C5-C7-C8: 115.6
- C7-C8-S9: 107.9
- C7-C8-C10: 111.9

NC[C@@H]1C[C@@H]([C@@H](Br)CCc2ccncc2)CC[C@H](CO)CN1:

bond: length (Å)
- N1-C2: 1.462
- C2-C3: 1.525
- C3-C4: 1.533
- C4-C5: 1.538
- C5-C6: 1.525
- C6-Br7: 1.976
- C6-C8: 1.517
- C8-C9: 1.532
- C9-C10: 1.502
- C10:C11: 1.391
- C11:C12: 1.391
- C12:N13: 1.335
- N13:C14: 1.337
- C14:C15: 1.388
- C5-C16: 1.530
- C16-C17: 1.531
- C17-C18: 1.536
- C18-C19: 1.520
- C19-O20: 1.423
- C18-C21: 1.534
- C21-N22: 1.451
- N22-C3: 1.450
- C15:C10: 1.394

angle: value (degrees)
- N1-C2-C3: 110.5
- C2-C3-C4: 109.8
- C2-C3-N22: 108.0
- C4-C3-N22: 112.3
- C3-C4-C5: 113.4
- C4-C5-C6: 110.9
- C4-C5-C16: 113.1
- C6-C5-C16: 113.3
- C5-C6-Br7: 111.0
- C5-C6-C8: 115.3
- Br7-C6-C8: 109.2
- C6-C8-C9: 113.9
- C8-C9-C10: 112.0
- C9-C10-C11: 121.8

NC[C@@H]1C[C@@H]([C@H](Br)CCc2ccncc2)CC[C@@H](CO)CN1:

bond: length (Å)
- N1-C2: 1.463
- C2-C3: 1.528
- C3-C4: 1.532
- C4-C5: 1.525
- C5-C6: 1.530
- C6-Br7: 1.973
- C6-C8: 1.532
- C8-C9: 1.540
- C9-C10: 1.504
- C10:C11: 1.394
- C11:C12: 1.388
- C12:N13: 1.339
- N13:C14: 1.335
- C14:C15: 1.389
- C5-C16: 1.529
- C16-C17: 1.539
- C17-C18: 1.538
- C18-C19: 1.527
- C19-O20: 1.416
- C18-C21: 1.530
- C21-N22: 1.455
- N22-C3: 1.460
- C15:C10: 1.392

angle: value (degrees)
- N1-C2-C3: 111.2
- C2-C3-C4: 111.1
- C2-C3-N22: 110.8
- C4-C3-N22: 111.7
- C3-C4-C5: 114.0
- C4-C5-C6: 112.3
- C4-C5-C16: 115.4
- C6-C5-C16: 111.2
- C5-C6-Br7: 112.2
- C5-C6-C8: 113.3
- Br7-C6-C8: 110.7
- C6-C8-C9: 111.6
- C8-C9-C10: 113.5
- C9-C10-C11: 121.9